# Effects of one substituent (calculated, gas phase, 298.15 K, ±0.5 kcal/mol)

## Deprotonation enthalpy

| substituent | molecule | product | deprotonation enthalpy (kcal/mol) |
| --- | --- | --- | --- |
| cyano | N#CC(C=O)NC(=O)c1ccccc1 | N#CC(C=O)[N-]C(=O)c1ccccc1 | 330.5 |
| carboxy | O=CC(NC(=O)c1ccccc1)C(=O)O | O=CC([N-]C(=O)c1ccccc1)C(=O)O | 331.3 |
| methylsulfonyl | CS(=O)(=O)C(C=O)NC(=O)c1ccccc1 | CS(=O)(=O)C(C=O)[N-]C(=O)c1ccccc1 | 331.9 |
| nitro | O=CC(NC(=O)c1ccccc1)[N+](=O)[O-] | O=CC([N-]C(=O)c1ccccc1)[N+](=O)[O-] | 332.3 |
| chloro | O=CC(Cl)NC(=O)c1ccccc1 | O=CC(Cl)[N-]C(=O)c1ccccc1 | 336.5 |
| mercapto | O=CC(S)NC(=O)c1ccccc1 | O=CC(S)[N-]C(=O)c1ccccc1 | 337.8 |
| fluoro | O=CC(F)NC(=O)c1ccccc1 | O=CC(F)[N-]C(=O)c1ccccc1 | 337.9 |
| formyl | O=CC(C=O)NC(=O)c1ccccc1 | O=CC(C=O)[N-]C(=O)c1ccccc1 | 338.2 |
| hydroxymethyl | O=CC(CO)NC(=O)c1ccccc1 | O=CC(CO)[N-]C(=O)c1ccccc1 | 338.3 |
| acetoxy | CC(=O)OC(C=O)NC(=O)c1ccccc1 | CC(=O)OC(C=O)[N-]C(=O)c1ccccc1 | 338.5 |
| phenyl | O=CC(NC(=O)c1ccccc1)c1ccccc1 | O=CC([N-]C(=O)c1ccccc1)c1ccccc1 | 341.8 |
| methoxy | COC(C=O)NC(=O)c1ccccc1 | COC(C=O)[N-]C(=O)c1ccccc1 | 342.2 |
| vinyl | C=CC(C=O)NC(=O)c1ccccc1 | C=CC(C=O)[N-]C(=O)c1ccccc1 | 342.7 |
| methylthio | CSC(C=O)NC(=O)c1ccccc1 | CSC(C=O)[N-]C(=O)c1ccccc1 | 342.8 |
| aminomethyl | NCC(C=O)NC(=O)c1ccccc1 | NCC(C=O)[N-]C(=O)c1ccccc1 | 343.3 |
| tert-butyl | CC(C)(C)C(C=O)NC(=O)c1ccccc1 | CC(C)(C)C(C=O)[N-]C(=O)c1ccccc1 | 343.7 |
| amino | NC(C=O)NC(=O)c1ccccc1 | NC(C=O)[N-]C(=O)c1ccccc1 | 344.0 |
| isopropyl | CC(C)C(C=O)NC(=O)c1ccccc1 | CC(C)C(C=O)[N-]C(=O)c1ccccc1 | 344.1 |
| dimethylamino | CN(C)C(C=O)NC(=O)c1ccccc1 | CN(C)C(C=O)[N-]C(=O)c1ccccc1 | 344.6 |
| cyclopropyl | O=CC(NC(=O)c1ccccc1)C1CC1 | O=CC([N-]C(=O)c1ccccc1)C1CC1 | 345.2 |

## Exchange of bromine for chlorine with Cl

| substituent | molecule | product | reaction enthalpy (kcal/mol) |
| --- | --- | --- | --- |
| carbamoyl | NC(=O)CC(=O)Br | NC(=O)CC(=O)Cl + Br | 0.8 |
| formyl | O=CCC(=O)Br | O=CCC(=O)Cl + Br | 0.8 |
| cyano | N#CCC(=O)Br | N#CCC(=O)Cl + Br | 0.8 |
| carboxy | O=C(O)CC(=O)Br | O=C(O)CC(=O)Cl + Br | 0.9 |
| nitro | O=C(Br)C[N+](=O)[O-] | O=C(Cl)C[N+](=O)[O-] + Br | 0.9 |
| acetyl | CC(=O)CC(=O)Br | CC(=O)CC(=O)Cl + Br | 0.9 |
| oxiranyl | O=C(Br)CC1CO1 | O=C(Cl)CC1CO1 + Br | 0.9 |
| 2-oxopropyl | CC(=O)CCC(=O)Br | CC(=O)CCC(=O)Cl + Br | 0.9 |
| propargyl | C#CCCC(=O)Br | C#CCCC(=O)Cl + Br | 1.0 |
| 2-hydroxyethyl | O=C(Br)CCCO | O=C(Cl)CCCO + Br | 1.0 |
| fluoro | O=C(Br)CF | O=C(Cl)CF + Br | 1.0 |
| allyl | C=CCCC(=O)Br | C=CCCC(=O)Cl + Br | 1.0 |
| cyclobutyl | O=C(Br)CC1CCC1 | O=C(Cl)CC1CCC1 + Br | 1.1 |
| cyclopropyl | O=C(Br)CC1CC1 | O=C(Cl)CC1CC1 + Br | 1.1 |
| chloro | O=C(Br)CCl | O=C(Cl)CCl + Br | 1.1 |
| 2-furyl | O=C(Br)Cc1ccco1 | O=C(Cl)Cc1ccco1 + Br | 1.1 |
| amino | NCC(=O)Br | NCC(=O)Cl + Br | 1.1 |
| 4-methylphenyl | Cc1ccc(CC(=O)Br)cc1 | Cc1ccc(CC(=O)Cl)cc1 + Br | 1.2 |
| methoxy | COCC(=O)Br | COCC(=O)Cl + Br | 1.2 |
| trimethylsilyl | C[Si](C)(C)CC(=O)Br | C[Si](C)(C)CC(=O)Cl + Br | 1.2 |